Computed bond lengths and angles (gas phase, atoms numbered as in the SMILES, hydrogens last)

**CO[C@@H](OC(=O)c1cn[nH]c1)Oc1cccc(CCO)c1**

| bond | length (Å) |
| --- | --- |
| C1-O2 | 1.421 |
| O2-C3 | 1.377 |
| C3-O4 | 1.397 |
| O4-C5 | 1.371 |
| C5=O6 | 1.201 |
| C5-C7 | 1.455 |
| C7:C8 | 1.413 |
| C8:N9 | 1.324 |
| N9:N10 | 1.352 |
| N10:C11 | 1.339 |
| C3-O12 | 1.404 |
| O12-C13 | 1.379 |
| C13:C14 | 1.392 |
| C14:C15 | 1.386 |
| C15:C16 | 1.393 |
| C16:C17 | 1.393 |
| C17-C18 | 1.507 |
| C18-C19 | 1.524 |
| C19-O20 | 1.419 |
| C17:C21 | 1.398 |
| C11:C7 | 1.382 |
| C21:C13 | 1.390 |

| angle | value (degrees) |
| --- | --- |
| C1-O2-C3 | 112.1 |
| O2-C3-O4 | 103.9 |
| O2-C3-O12 | 113.6 |
| O4-C3-O12 | 110.9 |
| C3-O4-C5 | 116.0 |
| O4-C5-O6 | 123.5 |
| O4-C5-C7 | 109.9 |
| O6-C5-C7 | 126.5 |
| C5-C7-C8 | 128.2 |
| C5-C7-C11 | 126.8 |
| C8-C7-C11 | 104.8 |
| C7-C8-N9 | 111.4 |
| C8-N9-N10 | 104.4 |
| N9-N10-C11 | 113.5 |

**CO[C@@H](OC(F)(F)F)[Si](C)(C)[C@@H]1CS[C@@H]2N[C@H](C)O[C@@H]2C1**

| bond | length (Å) |
| --- | --- |
| C1-O2 | 1.422 |
| O2-C3 | 1.380 |
| C3-O4 | 1.475 |
| O4-C5 | 1.331 |
| C5-F6 | 1.323 |
| C5-F7 | 1.342 |
| C5-F8 | 1.344 |
| C3-Si9 | 1.915 |
| Si9-C10 | 1.866 |
| Si9-C11 | 1.856 |
| Si9-C12 | 1.887 |
| C12-C13 | 1.533 |
| C13-S14 | 1.810 |
| S14-C15 | 1.808 |
| C15-N16 | 1.469 |
| N16-C17 | 1.453 |
| C17-C18 | 1.503 |
| C17-O19 | 1.426 |
| O19-C20 | 1.418 |
| C20-C21 | 1.513 |
| C21-C12 | 1.547 |
| C20-C15 | 1.554 |

| angle | value (degrees) |
| --- | --- |
| C1-O2-C3 | 115.0 |
| O2-C3-O4 | 109.1 |
| O2-C3-Si9 | 107.5 |
| O4-C3-Si9 | 109.1 |
| C3-O4-C5 | 116.7 |
| O4-C5-F6 | 108.8 |
| O4-C5-F7 | 113.3 |
| O4-C5-F8 | 112.8 |
| F6-C5-F7 | 108.0 |
| F6-C5-F8 | 107.9 |
| F7-C5-F8 | 105.9 |
| C3-Si9-C10 | 105.5 |
| C3-Si9-C11 | 107.0 |
| C3-Si9-C12 | 107.3 |

**CO[C@@H](OC(F)(F)F)[Si](C)(C)[C@@H]1CS[C@H]2N[C@@H](C)O[C@@H]2C1**

| bond | length (Å) |
| --- | --- |
| C1-O2 | 1.423 |
| O2-C3 | 1.380 |
| C3-O4 | 1.471 |
| O4-C5 | 1.334 |
| C5-F6 | 1.342 |
| C5-F7 | 1.342 |
| C5-F8 | 1.322 |
| C3-Si9 | 1.912 |
| Si9-C10 | 1.862 |
| Si9-C11 | 1.863 |
| Si9-C12 | 1.882 |
| C12-C13 | 1.533 |
| C13-S14 | 1.824 |
| S14-C15 | 1.793 |
| C15-N16 | 1.456 |
| N16-C17 | 1.459 |
| C17-C18 | 1.506 |
| C17-O19 | 1.453 |
| O19-C20 | 1.419 |
| C20-C21 | 1.508 |
| C21-C12 | 1.543 |
| C20-C15 | 1.516 |

| angle | value (degrees) |
| --- | --- |
| C1-O2-C3 | 114.8 |
| O2-C3-O4 | 109.0 |
| O2-C3-Si9 | 107.4 |
| O4-C3-Si9 | 109.8 |
| C3-O4-C5 | 116.7 |
| O4-C5-F6 | 112.6 |
| O4-C5-F7 | 113.1 |
| O4-C5-F8 | 108.7 |
| F6-C5-F7 | 106.0 |
| F6-C5-F8 | 108.1 |
| F7-C5-F8 | 108.1 |
| C3-Si9-C10 | 108.6 |
| C3-Si9-C11 | 105.9 |
| C3-Si9-C12 | 107.7 |

**CO[C@@H](OC(F)(F)F)c1nnc[nH]1**

| bond | length (Å) |
| --- | --- |
| C1-O2 | 1.425 |
| O2-C3 | 1.375 |
| C3-O4 | 1.450 |
| O4-C5 | 1.343 |
| C5-F6 | 1.319 |
| C5-F7 | 1.342 |
| C5-F8 | 1.330 |
| C3-C9 | 1.484 |
| C9:N10 | 1.304 |
| N10:N11 | 1.382 |
| N11:C12 | 1.306 |
| C12:N13 | 1.360 |
| N13:C9 | 1.358 |

| angle | value (degrees) |
| --- | --- |
| C1-O2-C3 | 113.5 |
| O2-C3-O4 | 107.9 |
| O2-C3-C9 | 108.0 |
| O4-C3-C9 | 109.3 |
| C3-O4-C5 | 116.1 |
| O4-C5-F6 | 108.1 |
| O4-C5-F7 | 112.0 |
| O4-C5-F8 | 112.8 |
| F6-C5-F7 | 108.2 |
| F6-C5-F8 | 108.9 |
| F7-C5-F8 | 106.7 |
| C3-C9-N10 | 125.3 |
| C3-C9-N13 | 123.8 |
| N10-C9-N13 | 110.9 |

**COC(OC)[C@@H]1CC[C@@H]2CCC[C@H]21**

| bond | length (Å) |
| --- | --- |
| C1-O2 | 1.417 |
| O2-C3 | 1.408 |
| C3-O4 | 1.401 |
| O4-C5 | 1.415 |
| C3-C6 | 1.513 |
| C6-C7 | 1.560 |
| C7-C8 | 1.554 |
| C8-C9 | 1.518 |
| C9-C10 | 1.519 |
| C10-C11 | 1.559 |
| C11-C12 | 1.557 |
| C12-C13 | 1.519 |
| C13-C6 | 1.521 |
| C13-C9 | 1.519 |

| angle | value (degrees) |
| --- | --- |
| C1-O2-C3 | 114.6 |
| O2-C3-O4 | 112.0 |
| O2-C3-C6 | 114.4 |
| O4-C3-C6 | 107.4 |
| C3-O4-C5 | 112.8 |
| C3-C6-C7 | 111.6 |
| C3-C6-C13 | 114.2 |
| C7-C6-C13 | 103.0 |
| C6-C7-C8 | 106.8 |
| C7-C8-C9 | 102.7 |
| C8-C9-C10 | 125.7 |
| C8-C9-C13 | 102.7 |
| C10-C9-C13 | 102.8 |
| C9-C10-C11 | 103.1 |

**COC(OC)N(c1cnnc(Br)n1)C1(CN)CC1**

| bond | length (Å) |
| --- | --- |
| C1-O2 | 1.423 |
| O2-C3 | 1.392 |
| C3-O4 | 1.386 |
| O4-C5 | 1.422 |
| C3-N6 | 1.443 |
| N6-C7 | 1.362 |
| C7:C8 | 1.423 |
| C8:N9 | 1.312 |
| N9:N10 | 1.351 |
| N10:C11 | 1.313 |
| C11-Br12 | 1.889 |
| C11:N13 | 1.328 |
| N6-C14 | 1.442 |
| C14-C15 | 1.510 |
| C15-N16 | 1.457 |
| C14-C17 | 1.496 |
| C17-C18 | 1.502 |
| N13:C7 | 1.329 |
| C18-C14 | 1.507 |

| angle | value (degrees) |
| --- | --- |
| C1-O2-C3 | 112.8 |
| O2-C3-O4 | 108.3 |
| O2-C3-N6 | 113.0 |
| O4-C3-N6 | 108.8 |
| C3-O4-C5 | 112.6 |
| C3-N6-C7 | 121.6 |
| C3-N6-C14 | 117.1 |
| C7-N6-C14 | 121.3 |
| N6-C7-C8 | 123.0 |
| N6-C7-N13 | 118.4 |
| C8-C7-N13 | 118.6 |
| C7-C8-N9 | 121.6 |
| C8-N9-N10 | 119.9 |
| N9-N10-C11 | 115.5 |